# Bond lengths and angles (calculated, gas phase, atoms numbered as in the SMILES, hydrogens last)

## CC(=O)Nc1cccc(NC(=O)CC=O)c1

bond	length (Å)
C1-C2	1.511
C2=O3	1.215
C2-N4	1.370
N4-C5	1.405
C5:C6	1.393
C6:C7	1.392
C7:C8	1.384
C8:C9	1.398
C9-N10	1.406
N10-C11	1.354
C11=O12	1.219
C11-C13	1.524
C13-C14	1.502
C14=O15	1.210
C9:C16	1.389
C16:C5	1.398
C1-H17	1.085
C1-H18	1.090
C1-H19	1.088
N4-H20	1.005
C6-H21	1.076
C7-H22	1.081
C8-H23	1.082
N10-H24	1.012
C13-H25	1.093
C13-H26	1.093
C14-H27	1.102
C16-H28	1.078

angle	value (degrees)
C1-C2-O3	122.3
C1-C2-N4	113.6
O3-C2-N4	124.1
C2-N4-C5	128.9
N4-C5-C6	123.4
N4-C5-C16	115.7
C6-C5-C16	120.9
C5-C6-C7	118.4
C6-C7-C8	121.6
C7-C8-C9	119.5
C8-C9-N10	116.8
C8-C9-C16	120.0
N10-C9-C16	123.2
C9-N10-C11	128.0

## CC(=O)Nc1cccc(NC(=O)CN(C)C)c1

bond	length (Å)
C1-C2	1.511
C2=O3	1.215
C2-N4	1.370
N4-C5	1.405
C5:C6	1.393
C6:C7	1.392
C7:C8	1.384
C8:C9	1.397
C9-N10	1.402
N10-C11	1.358
C11=O12	1.218
C11-C13	1.523
C13-N14	1.453
N14-C15	1.455
N14-C16	1.457
C9:C17	1.389
C17:C5	1.398
C1-H18	1.090
C1-H19	1.085
C1-H20	1.088
N4-H21	1.005
C6-H22	1.076
C7-H23	1.081
C8-H24	1.082
N10-H25	1.011
C13-H26	1.097
C13-H27	1.092
C15-H28	1.099
C15-H29	1.088
C15-H30	1.088
C16-H31	1.089
C16-H32	1.099
C16-H33	1.088
C17-H34	1.079

angle	value (degrees)
C1-C2-O3	122.2
C1-C2-N4	113.7
O3-C2-N4	124.1
C2-N4-C5	128.9
N4-C5-C6	123.4
N4-C5-C17	115.7
C6-C5-C17	120.9
C5-C6-C7	118.3
C6-C7-C8	121.7
C7-C8-C9	119.5
C8-C9-N10	117.5
C8-C9-C17	119.9
N10-C9-C17	122.6
C9-N10-C11	128.8